## Reaction thermochemistry (computed, isolated molecules, 298.15 K, from a machine-learned potential, ±0.03 eV)

reaction: type; heat of reaction (eV); Gibbs energy of reaction (eV)
- CC(C)C=C=CCc1ccc(N)cc1 + O (water) ⇌ CC(C)C=C(O)CCc1ccc(N)cc1: addition of water to the C=C bond; -1.085; -0.573
- CC(C)C=C=CCc1ccc(N)cc1 + [H][H] (hydrogen) ⇌ CC(C)C=CCCc1ccc(N)cc1: hydrogenation of the C=C bond; -1.669; -1.288
- CC(C)C=C=CCc1ccc(N)cc1 + O[N+](=O)[O-] (nitric acid) ⇌ CC(C)C=C=CCc1ccc(N)cc1[N+](=O)[O-] + O (water): nitration of the aromatic ring with nitric acid; -1.274; -1.194
- CC(C)C=C=CCc1ccc(N)cc1 + BrBr (bromine) ⇌ CC(C)C=C(Br)C(Br)Cc1ccc(N)cc1: addition of bromine to the C=C bond; -1.759; -1.239
- CC(C)CC=C=CCCO ⇌ CC(C)CC=C=CCC=O + [H][H] (hydrogen): loss of hydrogen from the alcohol; 0.835; 0.440
- CC(C)CC=C=CCCO + ClCl (chlorine) ⇌ CC(C)CC=C=CCC(O)Cl + Cl (hydrogen chloride): chlorination of a saturated carbon; -1.484; -1.454
- CC(C)CC=C=CCCO ⇌ C=CC=C=CCC(C)C + O (water): loss of water; 0.275; -0.218
- CC(C)CC=C=CCCO + O (water) ⇌ CC(C)CC=C(O)CCCO: addition of water to the C=C bond; -1.107; -0.571
- CC(C)CC=C=CCc1ccccc1 + Br (hydrogen bromide) ⇌ CC(C)CC(Br)C=CCc1ccccc1: addition of hydrogen bromide to the C=C bond; -1.247; -0.756
- CC(C)CC=C=CCc1ccccc1 + ClCl (chlorine) ⇌ CC(C)CC=C=CCc1ccccc1Cl + Cl (hydrogen chloride): chlorination of the aromatic ring; -1.350; -1.295
- CC(C)CC=C=CCc1ccccc1 + O (water) ⇌ CC(C)CC=CC(O)Cc1ccccc1: addition of water to the C=C bond; -0.940; -0.442
- CC(C)CC=C=CCc1ccccc1 + Cl (hydrogen chloride) ⇌ CC(C)CC=C(Cl)CCc1ccccc1: addition of hydrogen chloride to the C=C bond; -1.253; -0.755
- CC(C)CC=C=Cc1ccc(F)cc1 + BrBr (bromine) ⇌ CC(C)CC=C(Br)C(Br)c1ccc(F)cc1: addition of bromine to the C=C bond; -1.542; -1.012
- CC(C)CC=C=Cc1ccc(F)cc1 + ClCl (chlorine) ⇌ CC(C)(Cl)CC=C=Cc1ccc(F)cc1 + Cl (hydrogen chloride): chlorination of a saturated carbon; -1.447; -1.399
- CC(C)CC=C=Cc1ccc(F)cc1 + O[N+](=O)[O-] (nitric acid) ⇌ CC(C)CC=C=Cc1ccc(F)c([N+](=O)[O-])c1 + O (water): nitration of the aromatic ring with nitric acid; -1.035; -0.958
- CC(C)CC=C=Cc1ccc(F)cc1 + [H][H] (hydrogen) ⇌ CC(C)CC=CCc1ccc(F)cc1: hydrogenation of the C=C bond; -1.584; -1.200
- CC=C=CC(C)(C)C + Br (hydrogen bromide) ⇌ CC(Br)C=CC(C)(C)C: addition of hydrogen bromide to the C=C bond; -1.224; -0.731
- CC=C=CC(C)(C)C + C=CC=C (1,3-butadiene) ⇌ CC=C1CC=CCC1C(C)(C)C: Diels-Alder reaction with 1,3-butadiene; -1.999; -1.322
- CC=C=CC(C)(C)C + [H][H] (hydrogen) ⇌ CCC=CC(C)(C)C: hydrogenation of the C=C bond; -1.670; -1.276
- CC=C=CC(C)(C)C + BrBr (bromine) ⇌ CC(Br)C(Br)=CC(C)(C)C: addition of bromine to the C=C bond; -1.567; -1.030
- CC=C=CC1CCC1 + C=CC=C (1,3-butadiene) ⇌ CC1CC=CCC1=CC1CCC1: Diels-Alder reaction with 1,3-butadiene; -2.179; -1.508
- CC=C=CC1CCC1 + ClCl (chlorine) ⇌ CC=C=CC1CCC1Cl + Cl (hydrogen chloride): chlorination of a saturated carbon; -1.424; -1.396
- CC=C=CC1CCC1 + Cl (hydrogen chloride) ⇌ CCC(Cl)=CC1CCC1: addition of hydrogen chloride to the C=C bond; -1.179; -0.698
- CC=C=CC1CCC1 + C (methane) ⇌ C=C=CC1CCC1 + CC (ethane): exchange of groups with methane; 0.181; 0.157
- CC=C=CCc1ccccc1 + O (water) ⇌ CC(O)C=CCc1ccccc1: addition of water to the C=C bond; -0.944; -0.440
- CC=C=CCc1ccccc1 + Cl (hydrogen chloride) ⇌ CC=C(Cl)CCc1ccccc1: addition of hydrogen chloride to the C=C bond; -1.251; -0.763
- CC=C=CCc1ccccc1 + O[N+](=O)[O-] (nitric acid) ⇌ CC=C=CCc1cccc([N+](=O)[O-])c1 + O (water): nitration of the aromatic ring with nitric acid; -1.336; -1.271
- CC=C=CCc1ccccc1 + ClCl (chlorine) ⇌ CC=C=CCc1ccc(Cl)cc1 + Cl (hydrogen chloride): chlorination of the aromatic ring; -1.282; -1.257
- CC=C=CN(C)C + BrBr (bromine) ⇌ CC(Br)C(Br)=CN(C)C: addition of bromine to the C=C bond; -1.639; -1.128
- CC=C=CN(C)C + [H][H] (hydrogen) ⇌ CC=CCN(C)C: hydrogenation of the C=C bond; -1.648; -1.250
- CC=C=CN(C)C + ClCl (chlorine) ⇌ CN(C)C=C=CCCl + Cl (hydrogen chloride): chlorination of a saturated carbon; -1.215; -1.192
- CC=C=CN(C)C + Cl (hydrogen chloride) ⇌ CC(Cl)C=CN(C)C: addition of hydrogen chloride to the C=C bond; -1.279; -0.793